**Computed conformers (isolated molecules, atoms numbered as in the SMILES, hydrogens last, ±0.004 eV)**

CS[C@](F)(SCO)[C@](CCl)(CC(=O)O)c1ncnn1C(F)(F)F:

conformer	shape	relative energy (eV)
1	C1-S2-C3-F4 163°; S2-C3-S5-C6 62°; C3-S5-C6-O7 -84°; S5-C6-O7-H29 73°; S2-C3-C8-C9 -61°	0.000
2	C1-S2-C3-F4 47°; S2-C3-S5-C6 -43°; C3-S5-C6-O7 83°; S5-C6-O7-H29 -76°; S2-C3-C8-C9 -52°	0.079
3	C1-S2-C3-F4 163°; S2-C3-S5-C6 58°; C3-S5-C6-O7 -84°; S5-C6-O7-H29 75°; S2-C3-C8-C9 -53°	0.134
4	C1-S2-C3-F4 55°; S2-C3-S5-C6 134°; C3-S5-C6-O7 80°; S5-C6-O7-H29 -178°; S2-C3-C8-C9 176°	0.194
5	C1-S2-C3-F4 50°; S2-C3-S5-C6 151°; C3-S5-C6-O7 84°; S5-C6-O7-H29 50°; S2-C3-C8-C9 52°	0.290

CS[C@](F)(SCO)[C@@](CCl)(CC(=O)O)c1ncnn1C(F)(F)F:

conformer	shape	relative energy (eV)
1	C1-S2-C3-F4 -36°; S2-C3-S5-C6 71°; C3-S5-C6-O7 86°; S5-C6-O7-H29 -64°; S2-C3-C8-C9 -62°	0.000
2	C1-S2-C3-F4 -42°; S2-C3-S5-C6 74°; C3-S5-C6-O7 86°; S5-C6-O7-H29 -66°; S2-C3-C8-C9 -57°; hydrogen bond O14-H···N16 1.88 Å	0.013
3	C1-S2-C3-F4 -42°; S2-C3-S5-C6 69°; C3-S5-C6-O7 85°; S5-C6-O7-H29 -67°; S2-C3-C8-C9 -49°	0.188
4	C1-S2-C3-F4 128°; S2-C3-S5-C6 108°; C3-S5-C6-O7 76°; S5-C6-O7-H29 -66°; S2-C3-C8-C9 -61°	0.225
5	C1-S2-C3-F4 -12°; S2-C3-S5-C6 79°; C3-S5-C6-O7 -61°; S5-C6-O7-H29 -35°; S2-C3-C8-C9 180°	0.317